Tautomers, computed (isolated molecules, 298.15 K, ±0.3 to 0.7 kcal/mol)

tautomer A: tautomer B | ΔH (A to B) (kcal/mol) | ΔG (A to B) (kcal/mol)
- CSC1C=CN=CC1=S: CSc1ccncc1S | -28.3 | -28.3
- C=C(O)N1CCN(C(F)(F)F)CC1: CC(=O)N1CCN(C(F)(F)F)CC1 | -23.0 | -23.3
- CC(=O)NC=C(O)N=CCO: CC(=O)NCC(=O)N=CCO | -7.6 | -7.4
- CC(O)=NC=C(O)N=CCO: CC(=O)NCC(=O)N=CCO | -18.0 | -17.2
- C=C(O)NC=C(O)N=CCO: CC(=O)NCC(=O)N=CCO | -38.0 | -37.8
- CC(O)=NCC(=O)N=CCO: CC(=O)NCC(=O)N=CCO | -16.2 | -16.3
- C=CC1=NC(=Cc2ccccc2)C=CN1: C=Cc1nccc(Cc2ccccc2)n1 | -15.3 | -14.6
- C=CC1=NC=CC(=Cc2ccccc2)N1: C=Cc1nccc(Cc2ccccc2)n1 | -13.3 | -13.1
- Fc1ncn[nH]1: Fc1nc[nH]n1 | -1.9 | -1.9
- Fc1nnc[nH]1: Fc1nc[nH]n1 | -8.8 | -8.6
- OCCCC(O)=C(O)c1ccc(Cl)cc1: O=C(CCCO)C(O)c1ccc(Cl)cc1 | -10.5 | -10.4
- O=C(c1ccc(Cl)cc1)C(O)CCCO: O=C(CCCO)C(O)c1ccc(Cl)cc1 | 0.9 | 0.8
- OCCC=C(O)C(O)c1ccc(Cl)cc1: O=C(CCCO)C(O)c1ccc(Cl)cc1 | -10.7 | -10.8
- C#CC=C(O)Cl: C#CCC(=O)Cl | -11.7 | -12.3
- CC(=O)Nc1c[nH]ccc1=O: CC(=O)Nc1cnccc1O | 0.8 | 1.2
- C=C(O)Nc1c[nH]ccc1=O: CC(=O)Nc1cnccc1O | -26.9 | -26.9
- CC(O)=Nc1cnccc1O: CC(=O)Nc1cnccc1O | -11.8 | -11.8
- C=C(O)NC1C=NC=CC1=O: CC(=O)Nc1cnccc1O | -49.5 | -49.3
- C=C(O)c1cocc1SC: CSc1cocc1C(C)=O | -10.8 | -11.4
- CCSC=C(O)OC: CCSCC(=O)OC | -24.0 | -24.1
- COc1ccc(C=C(O)N(C)C)cc1: COc1ccc(CC(=O)N(C)C)cc1 | -20.5 | -21.2